**Computed enthalpies of isomers (isolated molecules, 298.15 K)**

C13H19NO4S (±1.2 kJ/mol):

isomer,ΔH relative to the lowest isomer listed (kJ/mol)
CCCO[C@]1(C)O[C@]1(C)NS(=O)(=O)c1ccccc1,0.0
CCCO[C@]1(C)O[C@@]1(C)NS(=O)(=O)c1ccccc1,10.5

C14H13Cl (±1 kJ/mol):

isomer,ΔH relative to the lowest isomer listed (kJ/mol)
C#CC[C@H]1C[C@@H]1/C=C/c1ccc(Cl)cc1,0.0
C#CC[C@H]1C[C@@H]1/C=C\c1ccc(Cl)cc1,4.0
C#CC[C@H]1C[C@H]1/C=C/c1ccc(Cl)cc1,5.5
C#CC[C@H]1C[C@H]1/C=C\c1ccc(Cl)cc1,8.7

C7H11NO4 (±0.9 kJ/mol):

isomer,ΔH relative to the lowest isomer listed (kJ/mol)
COC(=O)C/C=N/CC(=O)OC,0.0
COC(=O)C/C=N\CC(=O)OC,10.2

C12H11NO3 (±1.1 kJ/mol):

isomer,ΔH relative to the lowest isomer listed (kJ/mol)
CO/C=C/C(=O)OCc1ccc(C#N)cc1,0.0
CO/C=C\C(=O)OCc1ccc(C#N)cc1,21.4

C5H8F4O (±1.9 kJ/mol):

isomer,ΔH relative to the lowest isomer listed (kJ/mol)
OCC[C@H](F)CC(F)(F)F,0.0
OC[C@H](CF)CC(F)(F)F,6.6
OC[C@H](CCF)C(F)(F)F,6.6
OC[C@H](CC(F)F)C(F)F,26.7

C12H17F3N2O2S (±1.3 kJ/mol):

isomer,ΔH relative to the lowest isomer listed (kJ/mol)
N#C[C@H]1[C@H](C[C@H](O)OC(F)(F)F)C[C@@H]2NCSCC[C@H]12,0.0
N#C[C@H]1[C@H](C[C@@H](O)OC(F)(F)F)C[C@H]2NCSCC[C@H]12,0.6
N#C[C@H]1[C@H](C[C@@H](O)OC(F)(F)F)C[C@@H]2NCSCC[C@H]12,0.8
N#C[C@H]1[C@H](C[C@H](O)OC(F)(F)F)C[C@H]2NCSCC[C@@H]12,7.1